## Calculated tautomers (isolated molecules, 298.15 K, from a machine-learned potential, ±1.7 kJ/mol)

tautomer A,tautomer B,ΔH (A to B) (kJ/mol),ΔG (A to B) (kJ/mol),B at equilibrium (%)
CCc1cc(O)ncn1,CC=C1C=C(O)N=CN1,91.4,88.6,<1
CCc1cc(O)ncn1,CCc1cc(=O)[nH]cn1,-2.4,-2.8,76
CCc1cc(O)ncn1,CCc1cc(=O)nc[nH]1,36.0,34.7,<1
CCc1cc(O)ncn1,CC=C1CC(O)=NC=N1,96.8,96.2,<1